**Computed geometry (gas phase, Å, at the energy minimum)**

C=C(C)C(=C)/C=C\Cc1ccccc1, C14H16:

Rotational constants (GHz): 1.378, 0.353, 0.311

30
C14H16
C 1.16 -0.84 -1.45
H -3.57 2.02 2.23
H 2.26 -0.85 1.13
H -1.30 -0.84 2.15
C 2.04 -1.42 -2.37
H 0.86 0.02 2.81
C -0.53 -2.44 -2.10
H 0.04 -3.86 -3.62
C -0.12 -1.36 -1.33
H -0.49 3.59 1.14
C 0.21 2.77 1.26
H 2.58 0.65 -0.90
H 1.26 2.97 1.07
C -2.58 2.38 1.96
H -0.81 -0.92 -0.61
C 0.80 0.46 1.81
H -2.28 3.15 2.67
C 1.64 -2.50 -3.15
C 1.59 -0.05 0.86
C -0.18 1.55 1.64
C 1.58 0.33 -0.59
C -1.60 1.24 1.94
H -3.03 -0.24 2.39
H 3.04 -1.02 -2.48
C -2.00 -0.02 2.18
C 0.35 -3.02 -3.02
H -1.53 -2.84 -2.00
H 2.33 -2.94 -3.85
H -2.65 2.85 0.98
H 0.91 1.17 -0.76

C=C(C)C(=C)/C=C\SC, C8H12S:

Rotational constants (GHz): 3.204, 0.653, 0.592

21
C8H12S
H 1.63 -0.44 -3.25
H 1.99 1.40 1.11
C 1.39 0.43 -1.35
H -2.60 -2.21 3.38
C 0.94 1.21 0.95
C -0.95 0.45 -0.39
H 0.27 1.45 1.75
S -1.33 -0.69 2.10
H 2.86 1.97 -1.08
C 0.96 -0.24 -2.43
H -0.05 -0.62 -2.51
H 3.32 0.41 -0.42
C -2.72 -1.81 2.38
C 2.81 0.89 -1.25
H -2.70 -2.63 1.66
C -1.77 -0.12 0.50
H -2.82 -0.25 0.26
C 0.48 0.71 -0.21
H -1.39 0.73 -1.34
H -3.66 -1.28 2.32
H 3.35 0.65 -2.16

C=C(C)/C=C/C(=C)C(C)(C)C, C11H18:

Rotational constants (GHz): 2.145, 0.528, 0.481

29
C11H18
H 3.62 0.54 -1.72
H 3.62 0.88 0.01
C 1.66 0.43 -0.83
H 1.87 2.22 -2.04
C 0.98 0.02 0.46
H 3.44 -0.78 -0.56
H -0.80 -1.65 1.65
H -0.97 0.83 -0.12
H 2.72 -0.41 1.60
C -1.27 -0.84 1.11
H 1.11 -0.57 2.48
H -3.20 0.26 -0.67
H -4.48 -1.75 1.86
H 0.30 2.10 -1.24
H 1.34 -1.47 -1.81
C 3.18 0.25 -0.76
C -3.40 -1.75 1.82
H 1.59 -0.12 -2.92
C -3.44 0.28 0.40
H -3.16 1.26 0.77
C 1.12 -0.42 -1.98
C -2.73 -0.81 1.14
C 1.37 1.91 -1.12
C 1.64 -0.34 1.57
H -2.88 -2.54 2.35
H -4.52 0.18 0.50
H 0.04 -0.31 -2.09
H 1.73 2.54 -0.30
C -0.50 0.05 0.46